## Computed proton affinities (isolated molecules, 298.15 K, from a machine-learned potential, ±0.5 kcal/mol)

### Oc1nc(Cl)co1

ion formed	atom	proton affinity (kcal/mol)
Oc1[nH+]c(Cl)co1	N	206.0
[OH2+]c1nc(Cl)co1	O	151.5

### CC1CCC(C=NO)S1

ion formed	atom	proton affinity (kcal/mol)
CC1CCC(C=[NH+]O)S1	N	211.1
CC1CCC(C=NO)[SH+]1	S	207.6

### FC(F)(F)CNCCl

ion formed	atom	proton affinity (kcal/mol)
FC(F)(F)C[NH2+]CCl	N	198.1

### CS(=O)(=O)c1cnon1

ion formed	atom	proton affinity (kcal/mol)
CS(=O)(=O)c1cno[nH+]1	N	179.7
CS(=O)(=[OH+])c1cnon1	O	179.7
CS(=O)(=O)c1c[nH+]on1	N	179.2